**Heats of reaction (computed, gas phase, 298.15 K, ±2 kJ/mol)**

| reaction | type | reaction enthalpy (kJ/mol) |
| --- | --- | --- |
| CCOC(=O)CC + ClCl ⇌ CCC(=O)OCCCl + Cl | chlorination of a saturated carbon | -113.1 |
| CCOC(=O)CC + O ⇌ CCC(=O)O + CCO | hydrolysis of the C(=O)-O bond | 19.0 |
| CCOC(=O)CC#N + O ⇌ CCOC(=O)CC(N)=O | addition of water to the C≡N bond | -91.2 |
| CCOC(=O)CC#N + O ⇌ CCO + N#CCC(=O)O | hydrolysis of the C(=O)-O bond | 23.6 |
| CCOC(=O)CC(N)=O + ClCl ⇌ NC(=O)CC(=O)OCCCl + Cl | chlorination of a saturated carbon | -109.8 |
| CCOC(=O)CC(N)=O + O ⇌ CCOC(=O)CC(=O)O + N | hydrolysis of the C(=O)-N bond | 15.2 |
| CCOC(=O)CC1CC1 + C ⇌ CC1CC1 + CCOC(C)=O | exchange of groups with methane | 9.3 |
| CCOC(=O)CC1CC1 + O ⇌ CCO + O=C(O)CC1CC1 | hydrolysis of the C(=O)-O bond | 19.3 |
| CCOC(=O)CC=O + O ⇌ CCOC(=O)CC(O)O | hydration of the carbonyl group | -47.0 |
| CCOC(=O)CC=O + ClCl ⇌ CCOC(=O)C(Cl)C=O + Cl | chlorination of a saturated carbon | -98.4 |
| CCOC(=O)CCO + ClCl ⇌ CCOC(=O)CC(O)Cl + Cl | chlorination of a saturated carbon | -141.4 |
| CCOC(=O)CCO ⇌ CCOC(=O)CC=O + [H][H] | loss of hydrogen from the alcohol | 89.2 |
| CCOC(=O)CF + C ⇌ CCF + CCOC=O | exchange of groups with methane | 14.9 |
| CCOC(=O)CF + C ⇌ CC + COC(=O)CF | exchange of groups with methane | 23.5 |
| CCOC(=O)CN + C ⇌ CC + COC(=O)CN | exchange of groups with methane | 23.3 |
| CCOC(=O)CN + ClCl ⇌ NCC(=O)OCCCl + Cl | chlorination of a saturated carbon | -112.2 |